## Geometry (computed, isolated molecules, Å, at the energy minimum)

25
C7H12O4S2
O 0.7386 1.7026 -1.1642
H 1.2089 0.5315 1.6861
H -2.3786 0.0666 1.5288
C -0.0932 0.9605 -0.7041
H -0.2071 0.0142 2.6711
H 0.9130 1.2405 3.2969
C -1.2114 1.3609 0.2325
O 1.0407 -2.7898 -1.2738
H 2.3166 0.3198 -2.2563
H -1.7849 2.1740 -0.2117
H -0.6665 -0.6667 -1.9712
H 3.1722 -1.2530 -2.3987
H -0.5071 -1.3810 0.9733
O 2.0535 -1.0586 0.1858
H -1.6801 -1.9546 -0.2005
S -0.5574 2.1786 1.7532
H -2.9163 0.1087 -0.1397
H 1.6534 -0.9890 -3.2983
O -1.7242 2.2809 2.6583
C -1.1216 -1.0826 0.1247
C 2.2069 -0.7515 -2.3940
S 1.3440 -1.4145 -1.0109
C -0.2143 -0.5407 -0.9836
C -2.0318 0.1029 0.4962
C 0.4467 0.8403 2.3999
SMILES: C[S@](=O)[C@@H]1CC[C@H](S(C)(=O)=O)C1=O

38
C12H14N4O5S3
N -1.1742 2.5754 4.9059
O 1.7520 2.8354 1.3461
C -0.1513 -1.7368 -0.6320
C -0.1172 2.5245 3.0977
H -1.3243 0.1672 2.3140
O 0.1245 -3.1369 -2.6203
H -1.8033 0.8200 0.7449
C 0.3242 0.6479 1.0246
C -0.7549 -2.7990 -1.5730
C 2.1065 -2.7008 0.4168
H -0.9960 2.2804 -1.7209
C -1.2372 0.2482 -1.8941
S 0.3887 2.4222 1.3828
N -1.3288 2.4329 3.5393
H -1.6202 -0.4022 -2.6783
H 0.8763 1.5455 -0.8988
C 1.2942 0.0182 2.0417
H 1.8941 0.2266 -0.3772
N 0.0195 2.7400 5.2291
H -2.0026 0.2511 -1.1223
C 0.3263 -2.0697 -3.5054
H -0.6265 -1.7304 -3.9194
C 1.1000 -2.2516 -0.0720
H 2.9930 -3.1073 0.8382
H -0.9309 -3.7135 -1.0105
N -1.1330 1.5826 -2.4391
S -1.3640 -1.5612 0.7404
C 0.0753 -0.3804 -1.3469
O -0.6181 3.0855 0.6223
S 1.2120 -0.6752 -2.7588
H 2.3254 -0.1243 1.6909
H 0.9639 -2.4249 -4.3100
C -1.1032 0.1585 1.2488
O 0.9475 -0.2389 3.1637
C 0.8577 0.5630 -0.4263
H -0.3791 1.6482 -3.1103
O 0.7927 2.7141 4.0317
H -1.7088 -2.4343 -1.9633
SMILES: C#C[C@]12COCS[C@]1(CN)C[C@@](C=O)(S(=O)(=O)c1nnno1)CS2

38
C12H14N4O5S3
N 2.4459 -0.4739 -3.0196
H -1.3672 3.6313 2.0811
H -2.3399 -0.2713 -1.2494
C -1.4323 -0.2236 1.3559
O 4.3727 -0.4699 -1.9666
C 0.2533 -0.2482 -0.5755
H -2.8054 -0.0060 2.9984
N 4.4976 0.2530 -3.1867
H -2.1265 1.3311 -2.8940
N 3.3839 0.2291 -3.7508
O 2.8578 1.1668 -0.0635
C -2.5438 -2.5372 0.6318
H -3.3566 0.7599 1.4985
H -2.8444 1.2328 -0.4968
H 1.8115 -1.8400 2.1233
C -1.9926 0.7185 -0.9517
S -0.1060 -0.5623 2.5726
H -2.5290 2.8590 0.9753
C 2.3241 0.4542 0.7488
C 3.1102 -0.8454 -1.9745
C -1.6614 2.6926 1.6201
C 1.4117 -0.6984 0.3192
H 2.4838 0.5691 1.8303
C -2.4890 0.5835 2.1411
H -1.2978 2.3683 -1.9371
H -2.9847 -3.4613 0.3481
O -1.9871 1.7964 2.6467
H 0.4395 -2.4407 1.1758
H 0.6328 0.3574 -1.3961
N -1.4697 1.3908 -2.1297
C -2.0428 -1.4900 0.9585
C -0.8844 0.5314 0.1046
S -0.2454 2.1670 0.6211
O 3.5895 -2.1637 0.1933
H -0.1893 -1.1434 -1.0188
C 0.9590 -1.5435 1.5125
O 1.6532 -2.8393 -1.2206
S 2.4690 -1.8340 -0.6257
SMILES: C#C[C@]12COCS[C@@]1(CN)C[C@](C=O)(S(=O)(=O)c1nnno1)CS2

38
C12H14N4O5S3
H -3.5745 -0.4360 0.9996
O -2.3996 -0.6076 2.6817
N 3.4617 0.4299 2.9525
C 1.2784 0.4374 -1.0801
S 2.8900 1.1979 -0.7890
N 2.9380 1.2537 1.9737
C -1.7177 0.0454 -1.3310
H -1.1653 -0.7181 -1.8803
N 4.0630 -0.5515 2.4725
C 1.3712 -1.0786 -0.8899
H 0.7025 1.2583 0.8418
H -3.9063 0.7040 2.3250
O 3.9822 -0.4445 1.0508
H -2.7099 -0.3695 -1.1407
C -1.6385 -2.1163 0.3696
H -0.7095 -1.6611 2.9008
H -2.8954 -3.8814 -0.2988
H 2.3803 -1.4433 -1.0813
H -0.4468 0.0787 2.6540
C 3.2849 0.6623 0.8772
C 0.2630 1.1156 -0.1462
O 0.8477 -0.0414 -3.4039
C -2.3083 -3.0528 0.0126
H -2.0256 1.0492 -3.0784
H 0.7233 -1.5735 -1.6099
S -2.1146 1.4566 0.9869
C -3.1239 0.1913 1.7712
H 0.0311 2.1031 -0.5408
C -1.0415 -0.7852 2.3465
H 0.9833 1.8742 -2.7778
C -1.0364 0.3166 0.0172
C 1.0060 0.7988 -2.5599
N -1.7293 1.2606 -2.1353
C -0.8040 -1.0115 0.8401
S 0.9498 -1.5716 0.7870
H -2.3909 1.9229 -1.7486
O 2.7262 2.6106 -0.7353
O 3.8552 0.5771 -1.6334
SMILES: C#C[C@]12COCS[C@@]1(CN)C[C@@](C=O)(S(=O)(=O)c1nnno1)CS2

38
C18H18O2
H 0.0853 2.9387 -0.0123
H 2.2953 -4.5488 -2.6439
H 3.3487 0.1635 -2.0124
H 2.4773 1.8675 -0.4472
C -1.3260 3.2611 1.7104
C 0.7818 -0.8319 0.6715
O 1.5967 2.4404 2.0001
C -4.3786 1.2223 0.4723
H -5.4418 1.0260 0.4887
H -1.0981 3.1618 2.7712
H 0.7277 -3.5426 0.9182
H 3.7306 -2.7766 -1.8386
H 0.1148 1.0288 2.3432
C 2.6252 -0.1160 -1.2565
H -1.5619 0.0435 -1.0805
C 2.7208 -2.4863 -2.1366
H 0.8712 -3.4931 -2.6167
C 1.8288 -3.7131 -2.1277
H -0.2525 -3.2724 -0.5283
H 2.7851 -2.0758 -3.1462
C -2.1830 0.6471 -0.4328
H -4.0233 -0.3273 -0.9599
O 1.5950 -4.1386 -0.7971
C 2.1370 0.8427 -0.3828
C 1.2025 0.4892 0.5934
C 2.1929 -1.4422 -1.1873
C 1.2661 -1.7985 -0.2098
C -2.4875 2.4282 1.1971
C -0.4116 2.3805 0.7827
C -3.5651 0.4461 -0.3587
H 0.0588 -1.1158 1.4292
C -3.8563 2.2415 1.2751
H -1.3532 4.3168 1.4476
C -1.6816 1.6574 0.3692
H -4.5011 2.8339 1.9095
H 2.2977 1.9266 2.4079
C 0.6162 1.5345 1.5084
C 0.7663 -3.2188 -0.1204
SMILES: O[C@H](c1ccc2c(c1)COCC2)[C@@H]1Cc2ccccc21

24
C9H12O2S
H -1.2638 0.1364 -2.8126
H -2.0751 2.0398 1.8403
H 0.1238 5.0848 1.7217
C -0.1514 2.9982 1.5422
H -1.3858 -0.2317 1.4892
H -1.5775 4.4587 2.0848
C -1.3411 -0.9475 -2.7408
C -1.0368 -1.3545 -1.3327
O -1.8402 -1.7457 -0.5278
H 3.5942 -3.1054 -0.8056
S 0.9986 0.0734 1.1663
C 2.0002 -2.2309 0.2362
O 0.2845 -1.2028 -1.0752
H 0.8788 2.8182 1.2578
C -0.6610 0.5697 1.4356
H 2.3116 -2.2652 -1.8449
H 2.3724 -2.5122 1.2129
C -1.0324 1.8484 1.6157
C 0.7152 -1.4684 0.2576
H -0.6166 -1.3794 -3.4261
H -2.3468 -1.2598 -2.9970
C 2.6707 -2.5496 -0.8675
C -0.5560 4.2495 1.7956
H -0.0658 -2.0240 0.7744
SMILES: C=C/C=C\S[C@H](C=C)OC(C)=O